Heats of reaction (computed, gas phase, 298.15 K, ±3 kJ/mol)

| reaction | type | heat of reaction (kJ/mol) |
| --- | --- | --- |
| COC(=O)CNC(=O)CN[N+](=O)[O-] + O (water) -> CO (methanol) + O=C(O)CNC(=O)CN[N+](=O)[O-] | hydrolysis of the C(=O)-O bond | 23 |
| COC(=O)CNC(=O)CN[N+](=O)[O-] + C (methane) -> CN[N+](=O)[O-] + COC(=O)CNC(C)=O | exchange of groups with methane | 15 |
| COC(=O)CNC(=O)CN[N+](=O)[O-] + ClCl (chlorine) -> O=C(CN[N+](=O)[O-])NCC(=O)OCCl + Cl (hydrogen chloride) | chlorination of a saturated carbon | -114 |
| COC(=O)CNC(=O)CN[N+](=O)[O-] + O (water) -> COC(=O)CN + O=C(O)CN[N+](=O)[O-] | hydrolysis of the C(=O)-N bond | 31 |
| COC(=O)CNC(=O)CO -> COC(=O)CNC(=O)C=O + [H][H] (hydrogen) | loss of hydrogen from the alcohol | 90 |
| COC(=O)CNC(=O)CO + C (methane) -> CCNC(=O)CO + COC=O (methyl formate) | exchange of groups with methane | 38 |
| COC(=O)CNC(=O)CO + ClCl (chlorine) -> COC(=O)C(Cl)NC(=O)CO + Cl (hydrogen chloride) | chlorination of a saturated carbon | -111 |
| COC(=O)CNC(=O)CO + O (water) -> CO (methanol) + O=C(O)CNC(=O)CO | hydrolysis of the C(=O)-O bond | 22 |